A distorted molecule, calculated positions (Å) and forces (eV/Å, ±0.009). Atoms in the order of the SMILES, hydrogens last

# N#C[C@@](O)(CO)[C@@H]1CO1

Energy above the relaxed shape: 1.662 eV

atom x y z Fx Fy Fz
N1 -1.385 -2.680 -0.967 -8.103 -11.336 -3.574
C2 -0.775 -1.851 -0.699 8.224 12.517 3.558
C3 0.001 -0.577 -0.325 -2.656 -1.754 2.251
O4 1.146 -0.941 0.273 2.766 -1.001 1.816
C5 0.341 0.177 -1.498 -1.642 2.559 -3.850
O6 1.145 1.316 -1.174 -0.898 -0.761 -0.626
C7 -0.876 0.202 0.690 1.182 1.042 -1.267
C8 -0.295 1.160 1.693 5.556 -5.920 -3.722
O9 -0.689 -0.178 1.987 -0.872 -0.807 1.896
H10 1.027 -1.243 1.204 -0.322 0.453 -1.051
H11 -0.648 0.567 -2.009 1.798 -0.479 1.146
H12 0.755 -0.461 -2.302 0.339 0.240 0.586
H13 1.939 0.935 -0.821 0.648 -0.050 0.314
H14 -1.863 0.397 0.328 -0.744 -0.070 0.099
H15 -0.841 1.879 1.985 -3.930 5.003 2.477
H16 0.824 1.233 1.702 -1.345 0.366 -0.050